**Bond dissociation enthalpies, calculated (isolated molecules, 298.15 K, ±0.5 kcal/mol)**

CC=NCC(C)(C)C:

| bond | radicals formed | bond dissociation enthalpy (kcal/mol) |
| --- | --- | --- |
| C-C | [CH2]N=CC + tert-butyl radical, C[C](C)C | 76.3 |
| C-N | CC=[N] + [CH2]C(C)(C)C | 76.4 |
| C-H | CC=N[CH]C(C)(C)C + hydrogen atom, [H] | 87.5 |
| C-C | CC=NC[C](C)C + methyl radical, [CH3] | 88.7 |
| C-C | methyl radical, [CH3] + [CH]=NCC(C)(C)C | 90.8 |
| C-H | [CH2]C=NCC(C)(C)C + hydrogen atom, [H] | 90.9 |
| C-H | C[C]=NCC(C)(C)C + hydrogen atom, [H] | 96.8 |
| C-H | [CH2]C(C)(C)CN=CC + hydrogen atom, [H] | 102.5 |

NCCC(=O)CC1CC1:

| bond | radicals formed | bond dissociation enthalpy (kcal/mol) |
| --- | --- | --- |
| C-C | [CH2]N + [CH2]C(=O)CC1CC1 | 78.3 |
| C-C | NCC[C]=O + [CH2]C1CC1 | 81.1 |
| C-C | [CH2]CN + O=[C]CC1CC1 | 85.3 |
| C-N | amino radical, [NH2] + [CH2]CC(=O)CC1CC1 | 86.8 |
| C-H | NCCC(=O)[CH]C1CC1 + hydrogen atom, [H] | 87.9 |
| C-H | N[CH]CC(=O)CC1CC1 + hydrogen atom, [H] | 91.5 |
| C-C | [CH2]C(=O)CCN + [CH]1CC1 | 92.5 |
| C-H | NC[CH]C(=O)CC1CC1 + hydrogen atom, [H] | 93.6 |
| N-H | [NH]CCC(=O)CC1CC1 + hydrogen atom, [H] | 101.3 |
| C-H | NCCC(=O)C[C]1CC1 + hydrogen atom, [H] | 106.7 |
| C-H | NCCC(=O)CC1[CH]C1 + hydrogen atom, [H] | 108.7 |

CSC1CCCCO1:

| bond | radicals formed | bond dissociation enthalpy (kcal/mol) |
| --- | --- | --- |
| C-S | C[S] + [CH]1CCCCO1 | 71.6 |
| C-S | methyl radical, [CH3] + [S]C1CCCCO1 | 74.7 |
| C-H | CS[C]1CCCCO1 + hydrogen atom, [H] | 92.2 |
| C-H | [CH2]SC1CCCCO1 + hydrogen atom, [H] | 94.2 |
| C-H | CSC1CCC[CH]O1 + hydrogen atom, [H] | 96.8 |
| C-H | CSC1[CH]CCCO1 + hydrogen atom, [H] | 98.8 |
| C-H | CSC1C[CH]CCO1 + hydrogen atom, [H] | 99.1 |
| C-H | CSC1CC[CH]CO1 + hydrogen atom, [H] | 100.1 |

CCC1CCSN1:

| bond | radicals formed | bond dissociation enthalpy (kcal/mol) |
| --- | --- | --- |
| N-H | CCC1CCS[N]1 + hydrogen atom, [H] | 78.4 |
| C-C | ethyl radical, [CH2]C + [CH]1CCSN1 | 85.5 |
| C-C | methyl radical, [CH3] + [CH2]C1CCSN1 | 90.5 |
| C-H | CCC1C[CH]SN1 + hydrogen atom, [H] | 91.6 |
| C-H | CC[C]1CCSN1 + hydrogen atom, [H] | 94.7 |
| C-H | CCC1[CH]CSN1 + hydrogen atom, [H] | 98.4 |
| C-H | C[CH]C1CCSN1 + hydrogen atom, [H] | 99.0 |
| C-H | [CH2]CC1CCSN1 + hydrogen atom, [H] | 101.4 |